Calculated conformers (isolated molecules, atoms numbered as in the SMILES, hydrogens last, from a machine-learned potential, ±0.1 kcal/mol):

CCO[C@]1(C#N)[C@@H](/C=N/O)[C@@H]1COC1CCNCC1

| conformer | shape | relative energy (kcal/mol) |
| --- | --- | --- |
| 1 | C1-C2-O3-C4 179°; C2-O3-C4-C5 66°; C4-C7-C8-N9 76°; C8-N9-O10-H27 178°; C7-C11-C12-O13 59°; O13 on C14 equatorial | 0.00 |
| 2 | C1-C2-O3-C4 -178°; C2-O3-C4-C5 65°; C4-C7-C8-N9 74°; C8-N9-O10-H27 179°; C7-C11-C12-O13 -167°; O13 on C14 equatorial | 0.09 |
| 3 | C1-C2-O3-C4 -180°; C2-O3-C4-C5 67°; C4-C7-C8-N9 -142°; C8-N9-O10-H27 180°; C7-C11-C12-O13 82°; O13 on C14 equatorial | 0.29 |
| 4 | C1-C2-O3-C4 179°; C2-O3-C4-C5 64°; C4-C7-C8-N9 72°; C8-N9-O10-H27 178°; C7-C11-C12-O13 -159°; O13 on C14 equatorial | 1.14 |
| 5 | C1-C2-O3-C4 179°; C2-O3-C4-C5 68°; C4-C7-C8-N9 -50°; C8-N9-O10-H27 -176°; C7-C11-C12-O13 79°; O13 on C14 equatorial | 1.90 |

CCO[C@]1(C#N)[C@@H](/C=N\O)[C@H]1COC1CCNCC1

| conformer | shape | relative energy (kcal/mol) |
| --- | --- | --- |
| 1 | C1-C2-O3-C4 180°; C2-O3-C4-C5 67°; C4-C7-C8-N9 -170°; C8-N9-O10-H27 178°; C7-C11-C12-O13 -97°; O13 on C14 equatorial | 0.00 |
| 2 | C1-C2-O3-C4 176°; C2-O3-C4-C5 67°; C4-C7-C8-N9 -106°; C8-N9-O10-H27 -179°; C7-C11-C12-O13 -74°; O13 on C14 equatorial | 0.19 |
| 3 | C1-C2-O3-C4 -180°; C2-O3-C4-C5 67°; C4-C7-C8-N9 -157°; C8-N9-O10-H27 179°; C7-C11-C12-O13 31°; O13 on C14 equatorial | 1.22 |
| 4 | C1-C2-O3-C4 65°; C2-O3-C4-C5 56°; C4-C7-C8-N9 -155°; C8-N9-O10-H27 179°; C7-C11-C12-O13 158°; O13 on C14 equatorial | 3.18 |

CCO[C@]1(C#N)[C@@H](/C=N/O)CS[C@H]1S(=O)(=O)CN

| conformer | shape | relative energy (kcal/mol) |
| --- | --- | --- |
| 1 | C1-C2-O3-C4 -166°; C2-O3-C4-C5 60°; C4-C7-C8-N9 -113°; C8-N9-O10-H26 -178°; S12-C13-S14-O15 -48° | 0.00 |
| 2 | C1-C2-O3-C4 -177°; C2-O3-C4-C5 -53°; C4-C7-C8-N9 131°; C8-N9-O10-H26 177°; S12-C13-S14-O15 -170° | 0.23 |
| 3 | C1-C2-O3-C4 -170°; C2-O3-C4-C5 -47°; C4-C7-C8-N9 -123°; C8-N9-O10-H26 -177°; S12-C13-S14-O15 68° | 0.66 |
| 4 | C1-C2-O3-C4 -166°; C2-O3-C4-C5 -171°; C4-C7-C8-N9 -118°; C8-N9-O10-H26 -180°; S12-C13-S14-O15 -57° | 0.75 |
| 5 | C1-C2-O3-C4 -176°; C2-O3-C4-C5 -53°; C4-C7-C8-N9 131°; C8-N9-O10-H26 178°; S12-C13-S14-O15 68° | 1.41 |

CCO[C@]1(C#N)CCC[C@H](S(N)(=O)=O)[C@@H]1C#N

| conformer | shape | relative energy (kcal/mol) |
| --- | --- | --- |
| 1 | C1-C2-O3-C4 170°; C2-O3-C4-C5 -61°; C9-C10-S11-N12 -49°; C10-S11-N12-H30 -100°; O3 on C4 equatorial; C5 on C4 axial; S11 on C10 equatorial; C16 on C15 axial | 0.00 |
| 2 | C1-C2-O3-C4 171°; C2-O3-C4-C5 -62°; C9-C10-S11-N12 71°; C10-S11-N12-H30 -124°; O3 on C4 equatorial; C5 on C4 axial; S11 on C10 equatorial; C16 on C15 axial | 1.66 |
| 3 | C1-C2-O3-C4 172°; C2-O3-C4-C5 -61°; C9-C10-S11-N12 -178°; C10-S11-N12-H30 -110°; O3 on C4 equatorial; C5 on C4 axial; S11 on C10 equatorial; C16 on C15 axial | 2.03 |
| 4 | C1-C2-O3-C4 -170°; C2-O3-C4-C5 65°; C9-C10-S11-N12 70°; C10-S11-N12-H30 109°; O3 on C4 equatorial; C5 on C4 axial; S11 on C10 equatorial; C16 on C15 axial | 2.55 |